Calculated geometry and vibrations (isolated molecules, Å, at the energy minimum):

**C#CCCOC(=O)CN(C)C, C8H13NO2**

24
C#CCCOC(=O)CN(C)C
C -0.20 2.13 0.82
H 0.10 -3.77 -1.51
C 2.18 -2.16 -1.21
C 0.52 -0.46 -1.70
C -1.60 1.87 1.37
O -0.00 1.44 -0.42
H -0.30 -2.67 -0.17
H 0.56 1.82 1.54
H 2.44 -3.18 -1.46
H -1.70 0.81 1.61
H -1.11 -2.51 -1.74
H -2.17 3.95 4.40
H 2.92 -1.50 -1.66
H 1.28 0.13 -2.20
C -1.84 2.67 2.56
C -0.16 -2.74 -1.25
H -0.07 3.18 0.58
H -2.33 2.11 0.60
C 0.34 0.14 -0.31
C -2.01 3.36 3.54
O 0.47 -0.44 0.74
H -0.41 -0.29 -2.24
H 2.22 -2.04 -0.12
N 0.87 -1.86 -1.76

Harmonic vibrations (cm^-1): 31, 49, 56, 92, 132, 158, 176, 226, 240, 272, 314, 345, 377, 403, 411, 454, 552, 590, 647, 659, 710, 788, 857, 898, 970, 990, 1027, 1073, 1078, 1103, 1109, 1124, 1187, 1201, 1215, 1264, 1315, 1338, 1340, 1366, 1392, 1426, 1443, 1450, 1476, 1488, 1489, 1499, 1502, 1521, 1535, 1796, 2179, 2998, 3002, 3043, 3059, 3077, 3079, 3090, 3093, 3108, 3113, 3115, 3157, 3464
Zero-point energy: 126.8 kcal/mol
Entropy at 298.15 K (vibrations below 60 cm^-1 counted as 60): 467.5 J/(mol K)
Rotational constants (GHz): 3.181, 0.428, 0.417

**C#CCCOC(=O)CNC(C)=O, C8H11NO3**

23
C#CCCOC(=O)CNC(C)=O
H 1.83 -0.09 0.83
H -2.39 -1.39 0.14
C 1.43 -0.43 -0.13
C -0.07 -0.44 -0.05
N 1.84 0.44 -1.20
C -3.88 -0.26 2.14
H -2.28 0.80 1.28
H -1.90 0.01 2.81
H 4.00 0.98 -3.37
C -1.92 -1.31 1.12
O -0.49 -1.21 0.95
H -2.07 -2.22 1.69
C -2.45 -0.10 1.87
H 1.12 0.87 -1.75
O -0.80 0.16 -0.81
C -5.05 -0.43 2.34
C 3.47 1.55 -2.61
H 1.79 -1.45 -0.27
C 3.16 0.64 -1.45
O 4.02 0.11 -0.78
H 4.14 2.33 -2.26
H 2.59 2.00 -3.05
H -6.09 -0.57 2.53

Harmonic vibrations (cm^-1): 20, 42, 46, 56, 72, 95, 122, 156, 172, 250, 284, 322, 347, 410, 455, 462, 548, 597, 624, 639, 650, 664, 710, 789, 902, 971, 996, 1011, 1025, 1034, 1062, 1076, 1104, 1183, 1236, 1245, 1265, 1279, 1318, 1340, 1394, 1412, 1437, 1482, 1489, 1491, 1500, 1504, 1554, 1743, 1793, 2181, 3056, 3060, 3060, 3089, 3097, 3109, 3144, 3151, 3163, 3464, 3640
Zero-point energy: 115.2 kcal/mol
Entropy at 298.15 K (vibrations below 60 cm^-1 counted as 60): 496.2 J/(mol K)
Rotational constants (GHz): 3.590, 0.296, 0.284

**C#CCCOC(=O)COC(F)(F)F, C7H7F3O3**

20
C#CCCOC(=O)COC(F)(F)F
O -0.36 0.82 0.32
C -2.47 -0.24 0.09
H -2.81 -1.09 -0.50
C -1.84 -1.83 1.67
H 1.44 -0.42 -1.28
C 4.16 1.30 -1.29
H 1.23 2.03 0.54
C 0.85 1.36 -0.23
C -1.22 0.31 -0.56
C 1.84 0.24 -0.50
O -1.08 0.32 -1.76
F -0.71 -2.07 1.00
H -3.23 0.53 0.06
F -2.71 -2.77 1.30
H 1.98 -0.35 0.40
H 0.63 1.91 -1.13
O -2.31 -0.59 1.46
C 3.12 0.79 -0.94
H 5.07 1.73 -1.61
F -1.60 -1.97 2.96

Harmonic vibrations (cm^-1): 25, 40, 44, 63, 90, 98, 149, 200, 267, 303, 343, 360, 405, 444, 488, 518, 586, 625, 641, 649, 662, 681, 720, 784, 864, 881, 972, 1034, 1059, 1079, 1102, 1123, 1193, 1229, 1264, 1304, 1320, 1327, 1337, 1357, 1402, 1430, 1489, 1492, 1504, 1802, 2181, 3061, 3096, 3097, 3108, 3154, 3164, 3464
Zero-point energy: 87.3 kcal/mol
Entropy at 298.15 K (vibrations below 60 cm^-1 counted as 60): 483.0 J/(mol K)
Rotational constants (GHz): 1.534, 0.389, 0.347

**C#CCCOC(=O)CP(C)C, C8H13O2P**

24
C#CCCOC(=O)CP(C)C
H 0.86 -1.18 -3.19
H 1.07 2.63 1.53
O 1.17 1.89 -0.90
C -0.36 -1.83 -1.63
H -0.25 -0.89 2.96
H -0.52 -1.07 1.21
H -1.63 2.47 0.04
H -1.90 -0.90 2.33
C 1.79 -0.63 -1.36
O 1.48 -0.17 -0.04
C 0.89 1.56 1.45
H 2.45 0.09 -1.85
H -1.76 -3.36 -0.70
H 2.32 -1.57 -1.21
H -1.46 0.74 -0.34
C 0.54 -0.84 -2.20
C -1.77 1.46 0.42
C -0.87 -0.58 2.12
H -2.83 1.31 0.61
P -0.87 1.25 2.00
H 1.53 1.03 2.16
C 1.20 1.15 0.05
C -1.10 -2.65 -1.13
H 0.03 0.11 -2.33

Harmonic vibrations (cm^-1): 29, 60, 71, 90, 124, 156, 182, 193, 203, 231, 256, 303, 325, 333, 360, 442, 542, 596, 648, 656, 682, 715, 728, 776, 797, 826, 847, 858, 910, 933, 947, 974, 1030, 1075, 1101, 1143, 1228, 1257, 1290, 1313, 1322, 1337, 1373, 1423, 1454, 1460, 1469, 1477, 1479, 1484, 1493, 1776, 2179, 3032, 3034, 3055, 3077, 3086, 3107, 3118, 3119, 3132, 3137, 3143, 3152, 3462
Zero-point energy: 122.4 kcal/mol
Entropy at 298.15 K (vibrations below 60 cm^-1 counted as 60): 481.9 J/(mol K)
Rotational constants (GHz): 1.222, 0.751, 0.580